## Calculated bond strengths of BrCC1CC1 (isolated molecules, 298.15 K, from a machine-learned potential, ±0.4 kcal/mol)

bond  radicals formed     bond dissociation enthalpy (kcal/mol)
C-Br  [Br] + [CH2]C1CC1   68.8
C-C   [CH2]Br + [CH]1CC1  99.2
C-H   Br[CH]C1CC1 + [H]   96.7
C-H   BrC[C]1CC1 + [H]    104.3
C-H   BrCC1[CH]C1 + [H]   108.9